**Vibrations (calculated, gas phase, harmonic)**

O=C(Nc1cnccn1)N[C@H]1CCc2[nH]nnc2O1, C10H11N7O2

Vibrational wavenumbers, cm⁻¹: 16, 24, 50, 75, 91, 106, 156, 217, 234, 251, 290, 331, 370, 404, 420, 422, 470, 526, 530, 551, 565, 615, 636, 682, 688, 693, 715, 722, 738, 752, 766, 782, 849, 888, 898, 930, 931, 965, 978, 1009, 1021, 1030, 1054, 1080, 1091, 1096, 1157, 1182, 1190, 1218, 1222, 1232, 1264, 1272, 1322, 1327, 1352, 1354, 1362, 1384, 1401, 1403, 1414, 1483, 1503, 1513, 1520, 1551, 1588, 1608, 1638, 1654, 1789, 3030, 3069, 3088, 3127, 3161, 3162, 3189, 3212, 3461, 3627, 3669
Zero-point energy: 607 kJ/mol
Entropy at 298.15 K (vibrations below 60 cm^-1 counted as 60): 516.5 J/(mol K)
Rotational constants (GHz): 0.573, 0.281, 0.222

NC[C@H](O)/C=C/C(=O)Cl, C5H8ClNO2

Vibrational wavenumbers, cm⁻¹: 29, 75, 113, 137, 172, 257, 265, 302, 316, 430, 458, 561, 588, 624, 711, 794, 838, 877, 906, 957, 982, 1017, 1062, 1089, 1132, 1200, 1246, 1292, 1311, 1344, 1374, 1414, 1439, 1508, 1659, 1686, 1814, 3018, 3047, 3106, 3156, 3234, 3523, 3615, 3701
Zero-point energy: 349 kJ/mol
Entropy at 298.15 K (vibrations below 60 cm^-1 counted as 60): 413.9 J/(mol K)
Rotational constants (GHz): 2.808, 0.578, 0.547